## Calculated isomers of C11H18ClNOSSi (gas phase, 298.15 K, ±0.3 kcal/mol)

isomer: relative enthalpy (kcal/mol)
- CC(=O)[C@H]1CS[C@](Cl)(C#N)C[C@@H]1[Si](C)(C)C: 1.4
- CC(=O)[C@H]1CS[C@@](Cl)(C#N)C[C@@H]1[Si](C)(C)C: 1.1
- CC(=O)[C@H]1CS[C@@](Cl)(C#N)C[C@H]1[Si](C)(C)C: 0.5
- CC(=O)[C@H]1CS[C@](Cl)(C#N)C[C@H]1[Si](C)(C)C: 0.0